Calculated conformers (gas phase, atoms numbered as in the SMILES, hydrogens last, machine-learned potential, ±0.1 kcal/mol)

CN1CCC(S)CC1

{"conformer": "1", "shape": "C4-C5-S6-H17 63°; C1 on N2 equatorial; S6 on C5 equatorial", "delta_e_kcal_per_mol": 0.00}
{"conformer": "2", "shape": "C4-C5-S6-H17 -179°; C1 on N2 equatorial; S6 on C5 equatorial", "delta_e_kcal_per_mol": 0.38}
{"conformer": "3", "shape": "C4-C5-S6-H17 -63°; C1 on N2 axial; S6 on C5 equatorial", "delta_e_kcal_per_mol": 3.22}
{"conformer": "4", "shape": "C4-C5-S6-H17 -180°; C1 on N2 axial; S6 on C5 equatorial", "delta_e_kcal_per_mol": 3.42}
{"conformer": "5", "shape": "C4-C5-S6-H17 173°", "delta_e_kcal_per_mol": 6.63}

CN1CCC(c2ccccc2)CC1

{"conformer": "1", "shape": "C4-C5-C6-C7 118°; C1 on N2 equatorial; C6 on C5 equatorial", "delta_e_kcal_per_mol": 0.00}
{"conformer": "2", "shape": "C4-C5-C6-C7 -179°; C1 on N2 equatorial; C6 on C5 axial", "delta_e_kcal_per_mol": 2.91}
{"conformer": "3", "shape": "C4-C5-C6-C7 62°; C1 on N2 axial; C6 on C5 equatorial", "delta_e_kcal_per_mol": 3.28}
{"conformer": "4", "shape": "C4-C5-C6-C7 64°; C1 on N2 equatorial; C6 on C5 axial", "delta_e_kcal_per_mol": 4.41}
{"conformer": "5", "shape": "C4-C5-C6-C7 -122°", "delta_e_kcal_per_mol": 6.54}

COC(=O)C1CCN(Br)CC1

{"conformer": "1", "shape": "C1-O2-C3-O4 0°; O2-C3-C5-C6 -175°; C3 on C5 equatorial; Br9 on N8 equatorial", "delta_e_kcal_per_mol": 0.00}
{"conformer": "2", "shape": "C1-O2-C3-O4 0°; O2-C3-C5-C6 -62°; C3 on C5 equatorial; Br9 on N8 equatorial", "delta_e_kcal_per_mol": 0.71}
{"conformer": "3", "shape": "C1-O2-C3-O4 0°; O2-C3-C5-C6 3°; C3 on C5 equatorial; Br9 on N8 equatorial", "delta_e_kcal_per_mol": 0.80}
{"conformer": "4", "shape": "C1-O2-C3-O4 0°; O2-C3-C5-C6 54°; C3 on C5 axial; Br9 on N8 axial", "delta_e_kcal_per_mol": 1.43}
{"conformer": "5", "shape": "C1-O2-C3-O4 -1°; O2-C3-C5-C6 173°; C3 on C5 equatorial; Br9 on N8 axial", "delta_e_kcal_per_mol": 1.44}

COC(=O)C1CCN(C(=O)OC)CC1

{"conformer": "1", "shape": "C1-O2-C3-O4 1°; O2-C3-C5-C6 -164°; C7-N8-C9-O10 170°; N8-C9-O11-C12 -178°", "delta_e_kcal_per_mol": 0.00}
{"conformer": "2", "shape": "C1-O2-C3-O4 1°; O2-C3-C5-C6 70°; C7-N8-C9-O10 170°; N8-C9-O11-C12 -178°", "delta_e_kcal_per_mol": 0.09}
{"conformer": "3", "shape": "C1-O2-C3-O4 0°; O2-C3-C5-C6 -169°; C7-N8-C9-O10 -6°; N8-C9-O11-C12 178°", "delta_e_kcal_per_mol": 0.10}
{"conformer": "4", "shape": "C1-O2-C3-O4 -1°; O2-C3-C5-C6 47°; C7-N8-C9-O10 -169°; N8-C9-O11-C12 177°", "delta_e_kcal_per_mol": 0.65}
{"conformer": "5", "shape": "C1-O2-C3-O4 0°; O2-C3-C5-C6 62°; C7-N8-C9-O10 173°; N8-C9-O11-C12 -178°", "delta_e_kcal_per_mol": 0.72}

COC(=O)C1CCN(C(C)=O)CC1

{"conformer": "1", "shape": "C1-O2-C3-O4 -1°; O2-C3-C5-C6 -71°; C7-N8-C9-C10 -175°", "delta_e_kcal_per_mol": 0.00}
{"conformer": "2", "shape": "C1-O2-C3-O4 1°; O2-C3-C5-C6 -165°; C7-N8-C9-C10 -176°", "delta_e_kcal_per_mol": 0.38}
{"conformer": "3", "shape": "C1-O2-C3-O4 1°; O2-C3-C5-C6 71°; C7-N8-C9-C10 -4°", "delta_e_kcal_per_mol": 0.38}
{"conformer": "4", "shape": "C1-O2-C3-O4 -1°; O2-C3-C5-C6 41°; C7-N8-C9-C10 11°", "delta_e_kcal_per_mol": 0.85}

COC(=O)C1CCN(C(C)C)CC1

{"conformer": "1", "shape": "C1-O2-C3-O4 0°; O2-C3-C5-C6 64°; C7-N8-C9-C10 -72°; C3 on C5 equatorial; C9 on N8 equatorial", "delta_e_kcal_per_mol": 0.00}
{"conformer": "2", "shape": "C1-O2-C3-O4 1°; O2-C3-C5-C6 61°; C7-N8-C9-C10 71°; C3 on C5 equatorial; C9 on N8 equatorial", "delta_e_kcal_per_mol": 0.01}
{"conformer": "3", "shape": "C1-O2-C3-O4 0°; O2-C3-C5-C6 171°; C7-N8-C9-C10 -70°; C3 on C5 axial; C9 on N8 equatorial", "delta_e_kcal_per_mol": 0.49}
{"conformer": "4", "shape": "C1-O2-C3-O4 0°; O2-C3-C5-C6 166°; C7-N8-C9-C10 -72°; C3 on C5 axial; C9 on N8 equatorial", "delta_e_kcal_per_mol": 0.52}
{"conformer": "5", "shape": "C1-O2-C3-O4 0°; O2-C3-C5-C6 -56°; C7-N8-C9-C10 -56°; C3 on C5 axial; C9 on N8 axial", "delta_e_kcal_per_mol": 3.58}